## Bond strengths, calculated (gas phase, 298.15 K, ±0.02 eV)

### O=CC1C=CCC=C1

{"bond": "C-C", "radicals_formed": "[CH]=O + [CH]1C=CCC=C1", "bond_dissociation_enthalpy_ev": 2.533}
{"bond": "C-H", "radicals_formed": "O=C[C]1C=CCC=C1 + [H]", "bond_dissociation_enthalpy_ev": 2.930}
{"bond": "C-H", "radicals_formed": "O=CC1C=C[CH]C=C1 + [H]", "bond_dissociation_enthalpy_ev": 3.302}
{"bond": "C-H", "radicals_formed": "O=[C]C1C=CCC=C1 + [H]", "bond_dissociation_enthalpy_ev": 3.880}
{"bond": "C-H", "radicals_formed": "O=CC1C=[C]CC=C1 + [H]", "bond_dissociation_enthalpy_ev": 4.768}
{"bond": "C-H", "radicals_formed": "O=CC1[C]=CCC=C1 + [H]", "bond_dissociation_enthalpy_ev": 4.793}

### NC1CC(Cl)CO1

{"bond": "C-Cl", "radicals_formed": "NC1C[CH]CO1 + [Cl]", "bond_dissociation_enthalpy_ev": 3.602}
{"bond": "C-N", "radicals_formed": "[NH2] + ClC1C[CH]OC1", "bond_dissociation_enthalpy_ev": 3.832}
{"bond": "C-H", "radicals_formed": "NC1CC(Cl)[CH]O1 + [H]", "bond_dissociation_enthalpy_ev": 3.909}
{"bond": "C-H", "radicals_formed": "N[C]1CC(Cl)CO1 + [H]", "bond_dissociation_enthalpy_ev": 4.109}
{"bond": "C-H", "radicals_formed": "NC1C[C](Cl)CO1 + [H]", "bond_dissociation_enthalpy_ev": 4.187}
{"bond": "C-H", "radicals_formed": "NC1[CH]C(Cl)CO1 + [H]", "bond_dissociation_enthalpy_ev": 4.260}
{"bond": "N-H", "radicals_formed": "[NH]C1CC(Cl)CO1 + [H]", "bond_dissociation_enthalpy_ev": 4.457}

### CCC=CCCO

{"bond": "C-C", "radicals_formed": "[CH2]C=CCC + [CH2]O", "bond_dissociation_enthalpy_ev": 3.173}
{"bond": "C-C", "radicals_formed": "[CH3] + [CH2]C=CCCO", "bond_dissociation_enthalpy_ev": 3.272}
{"bond": "C-H", "radicals_formed": "C[CH]C=CCCO + [H]", "bond_dissociation_enthalpy_ev": 3.691}
{"bond": "C-H", "radicals_formed": "CCC=C[CH]CO + [H]", "bond_dissociation_enthalpy_ev": 3.805}
{"bond": "C-H", "radicals_formed": "CCC=CC[CH]O + [H]", "bond_dissociation_enthalpy_ev": 4.120}
{"bond": "C-O", "radicals_formed": "[CH2]CC=CCC + [OH]", "bond_dissociation_enthalpy_ev": 4.148}
{"bond": "C-C", "radicals_formed": "[CH2]C + [CH]=CCCO", "bond_dissociation_enthalpy_ev": 4.366}
{"bond": "C-H", "radicals_formed": "[CH2]CC=CCCO + [H]", "bond_dissociation_enthalpy_ev": 4.411}
{"bond": "C-C", "radicals_formed": "[CH]=CCC + [CH2]CO", "bond_dissociation_enthalpy_ev": 4.451}
{"bond": "O-H", "radicals_formed": "CCC=CCC[O] + [H]", "bond_dissociation_enthalpy_ev": 4.610}
{"bond": "C-H", "radicals_formed": "CCC=[C]CCO + [H]", "bond_dissociation_enthalpy_ev": 4.700}
{"bond": "C-H", "radicals_formed": "CC[C]=CCCO + [H]", "bond_dissociation_enthalpy_ev": 4.702}

### CC(C)c1nc(O)co1

{"bond": "C-C", "radicals_formed": "[CH3] + C[CH]c1nc(O)co1", "bond_dissociation_enthalpy_ev": 3.224}
{"bond": "O-H", "radicals_formed": "CC(C)c1nc([O])co1 + [H]", "bond_dissociation_enthalpy_ev": 3.543}
{"bond": "C-H", "radicals_formed": "C[C](C)c1nc(O)co1 + [H]", "bond_dissociation_enthalpy_ev": 3.582}
{"bond": "C-H", "radicals_formed": "[CH2]C(C)c1nc(O)co1 + [H]", "bond_dissociation_enthalpy_ev": 4.453}
{"bond": "C-C", "radicals_formed": "C[CH]C + Oc1co[c]n1", "bond_dissociation_enthalpy_ev": 4.825}
{"bond": "C-O", "radicals_formed": "CC(C)c1n[c]co1 + [OH]", "bond_dissociation_enthalpy_ev": 5.091}
{"bond": "C-H", "radicals_formed": "CC(C)c1nc(O)[c]o1 + [H]", "bond_dissociation_enthalpy_ev": 5.307}